Molecules relaxed and distorted: calculated positions (Å); atoms in the order of the SMILES, hydrogens last

**CO[C@@H]1CCC[C@H](C(=O)OO)C1**

1.486 eV higher:
26
positions
C 0.005 0.963 -2.430
O 0.687 0.584 -1.302
C 0.419 1.454 -0.172
C 1.425 1.178 0.782
C 1.547 -0.269 1.259
C 0.205 -0.695 1.793
C -0.977 -0.486 0.929
C -1.116 -1.362 -0.256
O -1.822 -1.278 -1.163
O -0.213 -2.511 -0.245
O -0.465 -3.273 -1.331
C -0.987 1.076 0.446
H 0.198 2.036 -2.679
H -1.112 0.877 -2.362
H 0.391 0.371 -3.242
H 0.299 2.488 -0.485
H 2.368 1.490 0.419
H 1.274 1.778 1.731
H 1.793 -0.891 0.425
H 2.355 -0.400 2.087
H -0.045 -0.195 2.804
H 0.269 -1.810 2.158
H -1.928 -0.674 1.438
H -1.127 -2.773 -1.779
H -1.275 1.626 1.385
H -1.768 1.074 -0.278

Relaxed:
26
positions
C -0.054 1.004 -2.451
O 0.638 0.599 -1.288
C 0.328 1.381 -0.143
C 1.455 1.158 0.852
C 1.515 -0.300 1.294
C 0.177 -0.752 1.871
C -0.994 -0.488 0.921
C -1.073 -1.403 -0.278
O -1.852 -1.288 -1.197
O -0.225 -2.442 -0.199
O -0.388 -3.306 -1.337
C -1.015 0.971 0.455
H 0.154 2.055 -2.677
H -1.132 0.859 -2.356
H 0.309 0.384 -3.266
H 0.289 2.438 -0.432
H 2.397 1.461 0.396
H 1.283 1.803 1.718
H 1.777 -0.923 0.439
H 2.297 -0.432 2.042
H -0.024 -0.188 2.786
H 0.213 -1.805 2.147
H -1.930 -0.687 1.450
H -1.104 -2.828 -1.806
H -1.221 1.608 1.318
H -1.823 1.120 -0.259

**OB(O)[C@@H](O)/C=C\[SiH3]**

1.573 eV higher:
17
positions
O 0.015 1.761 1.595
B -1.064 1.036 1.205
O -2.061 1.503 1.861
C -0.948 -0.158 0.145
O -2.287 -0.582 -0.141
C -0.223 0.267 -1.091
C 1.066 0.010 -1.364
Si 2.216 -1.027 -0.328
H 0.814 1.527 1.120
H -2.938 0.752 1.382
H -0.396 -0.975 0.631
H -2.254 -1.339 -0.729
H -0.814 0.873 -1.772
H 1.468 0.449 -2.271
H 2.646 -0.295 0.884
H 3.412 -1.358 -1.123
H 1.551 -2.271 0.107

Relaxed:
17
positions
O 0.015 1.761 1.595
B -1.064 1.036 1.205
O -2.263 1.330 1.750
C -0.948 -0.158 0.145
O -2.287 -0.582 -0.141
C -0.223 0.267 -1.091
C 1.066 0.010 -1.364
Si 2.216 -1.027 -0.328
H 0.814 1.527 1.120
H -2.938 0.752 1.382
H -0.396 -0.975 0.631
H -2.254 -1.339 -0.729
H -0.814 0.873 -1.772
H 1.468 0.449 -2.271
H 2.646 -0.295 0.884
H 3.412 -1.358 -1.123
H 1.551 -2.271 0.107

**O=C(O)/C=N\CCC(=O)O**

3.756 eV higher:
17
positions
O 0.916 0.971 3.450
C 0.864 0.585 2.202
O 1.225 1.430 1.364
C 0.558 -0.913 1.880
N -0.391 -1.072 0.897
C -1.178 -0.116 0.200
C -1.042 -0.131 -1.236
C 0.259 0.046 -1.910
O 1.071 0.574 -1.186
O 0.720 -0.459 -3.200
H 1.211 1.064 0.547
H 1.049 -1.559 2.343
H -1.071 0.938 0.437
H -2.257 -0.372 0.530
H -1.724 0.376 -1.788
H -1.218 -1.300 -1.501
H 1.497 0.031 -3.270

Relaxed:
17
positions
O 0.690 0.862 3.460
C 0.795 0.625 2.288
O 1.195 1.540 1.407
C 0.499 -0.770 1.776
N -0.360 -1.125 0.911
C -1.182 -0.132 0.236
C -1.053 -0.323 -1.265
C 0.312 0.025 -1.781
O 1.178 0.608 -1.167
O 0.488 -0.363 -3.046
H 1.221 1.170 0.503
H 1.054 -1.548 2.290
H -0.963 0.901 0.515
H -2.214 -0.340 0.516
H -1.768 0.306 -1.797
H -1.266 -1.355 -1.540
H 1.375 -0.085 -3.308

**C=CC/C=C(/CCl)C1CC1**

Relaxed:
23
positions
C 1.325 2.525 -0.207
C 0.421 2.336 -1.167
C -0.746 1.390 -1.090
C -0.985 0.817 0.269
C -0.791 -0.452 0.650
C -1.134 -0.853 2.048
Cl -2.494 -2.034 2.064
C -0.260 -1.537 -0.222
C 0.953 -1.334 -1.084
C 1.047 -2.189 0.148
H 1.273 1.991 0.732
H 2.142 3.220 -0.342
H 0.515 2.890 -2.095
H -1.645 1.934 -1.398
H -0.613 0.593 -1.823
H -1.363 1.513 1.013
H -0.308 -1.363 2.538
H -1.455 -0.005 2.644
H -1.012 -2.214 -0.605
H 1.435 -0.368 -1.047
H 0.976 -1.823 -2.046
H 1.131 -3.258 0.031
H 1.587 -1.776 0.988

0.338 eV higher:
23
positions
C 1.337 2.541 -0.209
C 0.418 2.358 -1.201
C -0.759 1.405 -1.083
C -0.991 0.806 0.254
C -0.829 -0.469 0.663
C -1.098 -0.865 2.036
Cl -2.510 -2.045 2.074
C -0.233 -1.540 -0.223
C 0.954 -1.360 -1.092
C 1.049 -2.179 0.177
H 1.297 1.957 0.714
H 2.118 3.262 -0.323
H 0.540 2.876 -2.110
H -1.656 1.932 -1.358
H -0.659 0.582 -1.823
H -1.359 1.514 1.023
H -0.299 -1.347 2.552
H -1.459 -0.036 2.643
H -0.994 -2.188 -0.579
H 1.446 -0.364 -1.057
H 0.953 -1.829 -2.024
H 1.132 -3.296 0.035
H 1.597 -1.813 0.995

**C#CC[C@@H]1O[C@H]1CC(C)=O**

2.561 eV higher:
20
positions
C 1.135 2.641 -3.210
C 0.642 2.559 -2.000
C -0.054 2.509 -0.872
C -0.516 0.993 -0.623
O -0.922 0.595 0.753
C 0.317 -0.021 0.262
C 0.324 -1.409 -0.021
C 0.409 -2.153 1.333
C -0.877 -2.406 2.162
O 1.374 -2.467 1.797
H 1.676 2.740 -4.049
H 0.574 2.733 -0.031
H -0.977 3.034 -0.804
H -1.213 0.588 -1.304
H 1.213 0.404 0.647
H -0.731 -1.678 -0.483
H 1.125 -1.693 -0.573
H -0.609 -2.716 3.123
H -1.531 -2.942 1.607
H -1.346 -1.390 2.219

Relaxed:
20
positions
C 1.154 2.664 -3.130
C 0.586 2.569 -2.072
C -0.111 2.409 -0.797
C -0.523 0.977 -0.576
O -0.896 0.648 0.764
C 0.296 0.061 0.211
C 0.258 -1.429 0.002
C 0.412 -2.131 1.341
C -0.842 -2.317 2.149
O 1.504 -2.479 1.734
H 1.659 2.761 -4.058
H 0.531 2.725 0.026
H -0.997 3.045 -0.779
H -1.170 0.553 -1.336
H 1.212 0.448 0.644
H -0.687 -1.697 -0.469
H 1.089 -1.725 -0.637
H -0.601 -2.708 3.132
H -1.505 -3.009 1.628
H -1.370 -1.366 2.225

**CSCOC(=S)CP(C)C**

3.611 eV higher:
23
positions
C 1.200 1.194 2.918
S 2.091 -0.210 2.213
C 1.048 -1.619 2.303
O -0.209 -1.265 1.254
C 0.076 -1.585 -0.086
S 1.538 -2.405 -0.639
C -0.917 -1.066 -0.846
P -0.818 0.784 -0.802
C -2.196 1.050 -2.271
C 0.657 1.112 -1.982
H 1.904 2.065 2.975
H 0.723 0.871 3.959
H 0.302 1.374 2.253
H 0.532 -1.568 3.124
H 1.428 -2.473 1.892
H -2.019 -1.269 -0.460
H -0.812 -1.384 -1.971
H -2.300 2.011 -2.499
H -3.172 0.826 -1.800
H -1.936 0.528 -3.015
H 0.640 2.180 -2.242
H 1.604 0.767 -1.322
H 0.759 0.371 -2.866

Relaxed:
23
positions
C 1.127 1.116 2.870
S 2.187 -0.167 2.177
C 1.011 -1.513 2.193
O -0.057 -1.316 1.261
C 0.162 -1.583 -0.033
S 1.481 -2.321 -0.643
C -0.963 -1.049 -0.851
P -0.895 0.817 -0.914
C -2.171 1.044 -2.216
C 0.615 1.027 -1.933
H 1.730 2.019 2.938
H 0.788 0.841 3.866
H 0.278 1.302 2.216
H 0.521 -1.578 3.160
H 1.550 -2.429 1.960
H -1.913 -1.307 -0.377
H -0.920 -1.465 -1.855
H -2.202 2.095 -2.503
H -3.151 0.775 -1.821
H -1.963 0.440 -3.100
H 0.686 2.072 -2.235
H 1.495 0.783 -1.339
H 0.602 0.394 -2.822

**O/N=C(/Br)CS**

1.858 eV higher:
10
positions
O -1.668 0.569 0.468
N -1.147 -0.878 0.625
C 0.226 -0.788 0.317
Br 0.917 -2.580 0.407
C 1.044 0.275 0.194
S 1.001 0.829 -1.683
H -2.493 0.372 0.632
H 2.048 0.121 0.367
H 0.584 1.180 0.677
H -0.187 1.048 -1.665

Relaxed:
10
positions
O -1.633 0.468 0.459
N -1.145 -0.850 0.536
C 0.113 -0.861 0.341
Br 0.916 -2.560 0.350
C 0.981 0.322 0.077
S 0.990 0.768 -1.685
H -2.565 0.344 0.653
H 2.012 0.096 0.332
H 0.635 1.165 0.667
H -0.303 1.109 -1.729

**N/N=C/C=O**

Relaxed:
9
positions
N -1.284 1.017 0.850
N -0.053 0.701 0.395
C 0.069 -0.360 -0.316
C 1.398 -0.655 -0.855
O 1.640 -1.634 -1.526
H -1.242 1.626 1.649
H -1.942 0.255 0.940
H -0.754 -1.040 -0.537
H 2.170 0.088 -0.600

4.451 eV higher:
9
positions
N -1.304 0.881 0.751
N -0.076 0.761 0.276
C 0.233 -0.442 -0.407
C 1.297 -0.674 -0.943
O 1.666 -1.676 -1.552
H -1.216 1.649 1.563
H -1.867 0.315 0.815
H -0.852 -1.017 -0.565
H 2.133 0.027 -0.466